Computed conformers (isolated molecules, atoms numbered as in the SMILES, hydrogens last, machine-learned potential, ±0.4 kJ/mol)

**C[C@](F)(CO)[C@H]1[C@H]2NCC[C@H]2CC[C@H]1Br**

{"conformer": "1", "shape": "C1-C2-C4-O5 -53°; C2-C4-O5-H21 -75°; C1-C2-C6-C7 74°; C2 on C6 equatorial; N8 on C7 axial; C10 on C11 equatorial; Br15 on C14 axial; hydrogen bond O5-H···N8 1.84 Å", "delta_e_kj_per_mol": 0.0}
{"conformer": "2", "shape": "C1-C2-C4-O5 177°; C2-C4-O5-H21 -62°; C1-C2-C6-C7 -50°; C2 on C6 equatorial; N8 on C7 axial; C10 on C11 equatorial; Br15 on C14 axial", "delta_e_kj_per_mol": 9.7}
{"conformer": "3", "shape": "C1-C2-C4-O5 -63°; C2-C4-O5-H21 -56°; C1-C2-C6-C7 46°; C2 on C6 equatorial; N8 on C7 axial; C10 on C11 equatorial; Br15 on C14 axial; hydrogen bond O5-H···N8 1.92 Å", "delta_e_kj_per_mol": 12.6}
{"conformer": "4", "shape": "C1-C2-C4-O5 160°; C2-C4-O5-H21 14°; C1-C2-C6-C7 171°; C2 on C6 equatorial; N8 on C7 axial; C10 on C11 equatorial; Br15 on C14 axial; hydrogen bond O5-H···N8 1.91 Å", "delta_e_kj_per_mol": 16.6}
{"conformer": "5", "shape": "C1-C2-C4-O5 -177°; C2-C4-O5-H21 -155°; C1-C2-C6-C7 -54°; C2 on C6 equatorial; N8 on C7 axial; C10 on C11 equatorial; Br15 on C14 axial", "delta_e_kj_per_mol": 18.7}

**C[C@](F)(CO)[C@@H]1[C@H]2NCC[C@@H]2CC[C@@H]1Br**

{"conformer": "1", "shape": "C1-C2-C4-O5 -178°; C2-C4-O5-H21 -24°; C1-C2-C6-C7 174°; C2 on C6 equatorial; N8 on C7 equatorial; C10 on C11 equatorial; Br15 on C14 axial; hydrogen bond O5-H···N8 1.92 Å", "delta_e_kj_per_mol": 0.0}
{"conformer": "2", "shape": "C1-C2-C4-O5 56°; C2-C4-O5-H21 63°; C1-C2-C6-C7 168°; C2 on C6 equatorial; N8 on C7 equatorial; C10 on C11 equatorial; Br15 on C14 axial", "delta_e_kj_per_mol": 6.6}
{"conformer": "3", "shape": "C1-C2-C4-O5 169°; C2-C4-O5-H21 -58°; C1-C2-C6-C7 38°; C2 on C6 equatorial; N8 on C7 equatorial; C10 on C11 equatorial; Br15 on C14 axial", "delta_e_kj_per_mol": 7.6}
{"conformer": "4", "shape": "C1-C2-C4-O5 -168°; C2-C4-O5-H21 -153°; C1-C2-C6-C7 52°; C2 on C6 equatorial; N8 on C7 equatorial; C10 on C11 equatorial; Br15 on C14 axial", "delta_e_kj_per_mol": 10.4}
{"conformer": "5", "shape": "C1-C2-C4-O5 -30°; C2-C4-O5-H21 -75°; C1-C2-C6-C7 179°; C2 on C6 equatorial; N8 on C7 equatorial; C10 on C11 equatorial; Br15 on C14 axial", "delta_e_kj_per_mol": 20.2}

**C/N=C(/C[C@H]1CO1)OC(F)(F)F**

{"conformer": "1", "shape": "N2-C3-C4-C5 4°; C3-C4-C5-C6 96°; N2-C3-O8-C9 -156°; C3-O8-C9-F10 172°", "delta_e_kj_per_mol": 0.0}
{"conformer": "2", "shape": "N2-C3-C4-C5 -12°; C3-C4-C5-C6 -151°; N2-C3-O8-C9 166°; C3-O8-C9-F10 -58°", "delta_e_kj_per_mol": 2.6}
{"conformer": "3", "shape": "N2-C3-C4-C5 -100°; C3-C4-C5-C6 89°; N2-C3-O8-C9 -146°; C3-O8-C9-F10 47°", "delta_e_kj_per_mol": 3.0}
{"conformer": "4", "shape": "N2-C3-C4-C5 89°; C3-C4-C5-C6 -44°; N2-C3-O8-C9 163°; C3-O8-C9-F10 -56°", "delta_e_kj_per_mol": 3.6}
{"conformer": "5", "shape": "N2-C3-C4-C5 101°; C3-C4-C5-C6 96°; N2-C3-O8-C9 120°; C3-O8-C9-F10 -39°", "delta_e_kj_per_mol": 4.9}

**CC(=O)OC[C@](O)(C#N)OC(F)(F)F**

{"conformer": "1", "shape": "C1-C2-O4-C5 -175°; C2-O4-C5-C6 -87°; O4-C5-C6-O7 59°; C5-C6-O7-H20 23°; C5-C6-O10-C11 -165°; hydrogen bond O7-H···O3 1.95 Å", "delta_e_kj_per_mol": 0.0}
{"conformer": "2", "shape": "C1-C2-O4-C5 -175°; C2-O4-C5-C6 -87°; O4-C5-C6-O7 57°; C5-C6-O7-H20 24°; C5-C6-O10-C11 161°; hydrogen bond O7-H···O3 1.94 Å", "delta_e_kj_per_mol": 3.2}
{"conformer": "3", "shape": "C1-C2-O4-C5 179°; C2-O4-C5-C6 -179°; O4-C5-C6-O7 -51°; C5-C6-O7-H20 45°; C5-C6-O10-C11 -165°", "delta_e_kj_per_mol": 8.2}
{"conformer": "4", "shape": "C1-C2-O4-C5 -175°; C2-O4-C5-C6 -88°; O4-C5-C6-O7 60°; C5-C6-O7-H20 22°; C5-C6-O10-C11 -52°; hydrogen bond O7-H···O3 1.95 Å", "delta_e_kj_per_mol": 8.6}
{"conformer": "5", "shape": "C1-C2-O4-C5 176°; C2-O4-C5-C6 71°; O4-C5-C6-O7 -92°; C5-C6-O7-H20 40°; C5-C6-O10-C11 78°; hydrogen bond O7-H···O3 1.80 Å", "delta_e_kj_per_mol": 9.0}